## Electron affinities of radicals (calculated, gas phase, 298.15 K, ±0.02 eV)

| radical | anion | electron affinity (eV) |
| --- | --- | --- |
| [C]#CCC(C[Si](C)(C)C)N=O | [C-]#CCC(C[Si](C)(C)C)N=O | 3.379 |
| [CH2]C(=O)Oc1cccc(C(C)(C)C)c1 | [CH2-]C(=O)Oc1cccc(C(C)(C)C)c1 | 2.191 |
| O=C[CH]C=CC(=O)CO | O=C[CH-]C=CC(=O)CO | 2.882 |
| O=CCC=CC(=O)[CH]O | O=CCC=CC(=O)[CH-]O | 2.031 |
| [O]CC(=O)C=CCC=O | O=CCC=CC(=O)C[O-] | 2.645 |
| [C]#CCCCC[N+](=O)[O-] | [C-]#CCCCC[N+](=O)[O-] | 3.258 |
| O=CN1CC(F)[CH]C1=O | O=CN1CC(F)[CH-]C1=O | 2.914 |
| [CH2]C(=O)Oc1cc(Cl)on1 | [CH2-]C(=O)Oc1cc(Cl)on1 | 2.618 |
| O=C([CH]F)OCBr | O=C([CH-]F)OCBr | 2.186 |
| CCC1=C[N]C(Cc2ccccc2)=N1 | CCc1c[n-]c(Cc2ccccc2)n1 | 2.545 |
| [O]CC=CC(=O)c1ccc(C(F)(F)F)cc1 | O=C(C=CC[O-])c1ccc(C(F)(F)F)cc1 | 2.653 |